# Acidities, calculated (gas phase, 298.15 K, from a machine-learned potential, ±2 kJ/mol)

## CC(C)CC=Cc1cccc(CN)c1

{"ion_formed": "CC(C)CC=Cc1cccc(C[NH-])c1", "atom": "N", "deprotonation_enthalpy_kj_per_mol": 1630.5}

## CC(C)CC=Cc1cccc(N)c1

{"ion_formed": "CC(C)CC=Cc1cccc([NH-])c1", "atom": "N", "deprotonation_enthalpy_kj_per_mol": 1526.1}

## CC(C)CC=Cc1cccc(O)c1

{"ion_formed": "CC(C)CC=Cc1cccc([O-])c1", "atom": "O", "deprotonation_enthalpy_kj_per_mol": 1452.7}

## CC(C)CC=Cc1cccc(S(C)(=O)=O)c1

{"ion_formed": "[CH2-]S(=O)(=O)c1cccc(C=CCC(C)C)c1", "atom": "C", "deprotonation_enthalpy_kj_per_mol": 1519.2}

## CC(C)c1cccc(C=CCS(C)(=O)=O)c1

{"ion_formed": "CC(C)c1cccc(C=C[CH-]S(C)(=O)=O)c1", "atom": "C", "deprotonation_enthalpy_kj_per_mol": 1447.0}
{"ion_formed": "[CH2-]S(=O)(=O)CC=Cc1cccc(C(C)C)c1", "atom": "C", "deprotonation_enthalpy_kj_per_mol": 1512.8}